## Proton affinities, calculated (gas phase, 298.15 K, ±1.8 kJ/mol)

### C=CC(=C)CN

| ion formed | atom | proton affinity (kJ/mol) |
| --- | --- | --- |
| C=CC(=C)C[NH3+] | N | 920.0 |

### CSC1CCSCS1

| ion formed | atom | proton affinity (kJ/mol) |
| --- | --- | --- |
| CSC1CCSC[SH+]1 | S | 849.2 |
| CSC1CC[SH+]CS1 | S | 848.5 |
| C[SH+]C1CCSCS1 | S | 837.1 |

### C1COCSC1

| ion formed | atom | proton affinity (kJ/mol) |
| --- | --- | --- |
| C1COC[SH+]C1 | S | 838.8 |
| C1C[OH+]CSC1 | O | 808.3 |

### O=S(=O)(O)OCB(O)O

| ion formed | atom | proton affinity (kJ/mol) |
| --- | --- | --- |
| O=S(O)(=[OH+])OCB(O)O | O | 736.4 |
| O=S(=O)(O)OCB(O)[OH2+] | O | 726.1 |
| O=S(=O)(O)[OH+]CB(O)O | O | 683.1 |
| O=S(=O)([OH2+])OCB(O)O | O | 670.4 |

### C[SiH2]CN

| ion formed | atom | proton affinity (kJ/mol) |
| --- | --- | --- |
| C[SiH2]C[NH3+] | N | 917.5 |

### C[Si](C)(C)C=CO

| ion formed | atom | proton affinity (kJ/mol) |
| --- | --- | --- |
| C[Si](C)(C)C=C[OH2+] | O | 766.0 |

### C1CC2CSCC2CN1

| ion formed | atom | proton affinity (kJ/mol) |
| --- | --- | --- |
| C1CC2CSCC2C[NH2+]1 | N | 939.8 |
| C1CC2C[SH+]CC2CN1 | S | 861.4 |